**Computed bond lengths and angles (gas phase, atoms numbered as in the SMILES, hydrogens last)**

C#CCOC(=N)CP(C)C:

bond: length (Å)
C1#C2: 1.204
C2-C3: 1.457
C3-O4: 1.430
O4-C5: 1.350
C5=N6: 1.271
C5-C7: 1.493
C7-P8: 1.863
P8-C9: 1.834
P8-C10: 1.835

angle: value (degrees)
C1-C2-C3: 178.5
C2-C3-O4: 107.9
C3-O4-C5: 114.7
O4-C5-N6: 120.5
O4-C5-C7: 110.7
N6-C5-C7: 128.8
C5-C7-P8: 115.3
C7-P8-C9: 101.5
C7-P8-C10: 100.4
C9-P8-C10: 99.1

C#CCOC(=N)C[N+](=O)[O-]:

bond: length (Å)
C1#C2: 1.203
C2-C3: 1.455
C3-O4: 1.436
O4-C5: 1.344
C5=N6: 1.260
C5-C7: 1.515
C7-N8: 1.486
N8=O9: 1.224
N8-O10: 1.218

angle: value (degrees)
C1-C2-C3: 178.3
C2-C3-O4: 107.9
C3-O4-C5: 114.3
O4-C5-N6: 122.7
O4-C5-C7: 107.3
N6-C5-C7: 130.0
C5-C7-N8: 111.3
C7-N8-O9: 116.8
C7-N8-O10: 117.7
O9-N8-O10: 125.6